Computed electron affinities of radicals (isolated molecules, 298.15 K, ±1.9 kJ/mol):

| radical | anion | electron affinity (kJ/mol) |
| --- | --- | --- |
| COC(=O)C1CCCC(C)[N]1 | COC(=O)C1CCCC(C)[N-]1 | 124.6 |
| [NH]Cc1cc(C(N)=O)ccn1 | [NH-]Cc1cc(C(N)=O)ccn1 | 136.2 |
| CSCOC(=O)[CH]S | CSCOC(=O)[CH-]S | 189.6 |
| CC(C[S])N=[N+]=[N-] | CC(C[S-])N=[N+]=[N-] | 237.2 |
| CSCOC(=O)C[S] | CSCOC(=O)C[S-] | 252.0 |
| O=C(O)[N]Br | O=C(O)[N-]Br | 314.9 |
| [NH]C(=O)c1ccnc(CN)c1 | [NH-]C(=O)c1ccnc(CN)c1 | 329.1 |
| [O]C(=O)NBr | O=C([O-])NBr | 383.1 |